## Deprotonation enthalpies, computed (gas phase, 298.15 K, from a machine-learned potential, ±0.02 eV)

### CS(=O)N1CC1c1ccc(N)cc1

ion formed: atom | deprotonation enthalpy (eV)
CS(=O)N1CC1c1ccc([NH-])cc1: N | 15.617
[CH2-]S(=O)N1CC1c1ccc(N)cc1: C | 16.162

### CS(=O)N1CC1c1ccco1

[CH2-]S(=O)N1CC1c1ccco1: C | 16.051

### CS(=O)N1CC1c1cccs1

[CH2-]S(=O)N1CC1c1cccs1: C | 16.021